Computed reaction energies (isolated molecules, 298.15 K, ±0.03 eV):

reaction: type, heat of reaction (eV), Gibbs energy of reaction (eV), log10 K
CCC1CC(=O)N(OC(C)=O)C1 + ClCl -> CCC1(Cl)CC(=O)N(OC(C)=O)C1 + Cl: chlorination of a saturated carbon, -1.312, -1.274, 21.5